# Calculated bond strengths (gas phase, 298.15 K, some bonds left out, machine-learned potential, ±0.5 kcal/mol)

## COC(=O)CNc1cccc(C(F)(F)F)c1

{"bond": "C-O", "radicals_formed": "C[O] + O=[C]CNc1cccc(C(F)(F)F)c1", "bond_dissociation_enthalpy_kcal_per_mol": 102.4}
{"bond": "C-C", "radicals_formed": "CO[C]=O + [CH2]Nc1cccc(C(F)(F)F)c1", "bond_dissociation_enthalpy_kcal_per_mol": 85.3}
{"bond": "C-N", "radicals_formed": "[CH2]C(=O)OC + [NH]c1cccc(C(F)(F)F)c1", "bond_dissociation_enthalpy_kcal_per_mol": 71.3}
{"bond": "C-N", "radicals_formed": "COC(=O)C[NH] + FC(F)(F)c1c[c]ccc1", "bond_dissociation_enthalpy_kcal_per_mol": 102.2}
{"bond": "C-C", "radicals_formed": "COC(=O)CNc1c[c]ccc1 + F[C](F)F", "bond_dissociation_enthalpy_kcal_per_mol": 111.0}
{"bond": "C-F", "radicals_formed": "COC(=O)CNc1cccc([C](F)F)c1 + [F]", "bond_dissociation_enthalpy_kcal_per_mol": 119.6}
{"bond": "C-H", "radicals_formed": "[CH2]OC(=O)CNc1cccc(C(F)(F)F)c1 + [H]", "bond_dissociation_enthalpy_kcal_per_mol": 100.1}
{"bond": "C-H", "radicals_formed": "COC(=O)[CH]Nc1cccc(C(F)(F)F)c1 + [H]", "bond_dissociation_enthalpy_kcal_per_mol": 80.2}
{"bond": "N-H", "radicals_formed": "COC(=O)C[N]c1cccc(C(F)(F)F)c1 + [H]", "bond_dissociation_enthalpy_kcal_per_mol": 92.6}
{"bond": "C-H", "radicals_formed": "COC(=O)CNc1[c]ccc(C(F)(F)F)c1 + [H]", "bond_dissociation_enthalpy_kcal_per_mol": 113.4}
{"bond": "C-H", "radicals_formed": "COC(=O)CNc1c[c]cc(C(F)(F)F)c1 + [H]", "bond_dissociation_enthalpy_kcal_per_mol": 113.1}
{"bond": "C-H", "radicals_formed": "COC(=O)CNc1cc[c]c(C(F)(F)F)c1 + [H]", "bond_dissociation_enthalpy_kcal_per_mol": 115.3}
{"bond": "C-H", "radicals_formed": "COC(=O)CNc1[c]c(C(F)(F)F)ccc1 + [H]", "bond_dissociation_enthalpy_kcal_per_mol": 114.2}

## OB(O)C1=CCCC1

{"bond": "B-O", "radicals_formed": "[OH] + O[B]C1=CCCC1", "bond_dissociation_enthalpy_kcal_per_mol": 147.8}
{"bond": "C-B", "radicals_formed": "O[B]O + [C]1=CCCC1", "bond_dissociation_enthalpy_kcal_per_mol": 119.6}
{"bond": "O-H", "radicals_formed": "[O]B(O)C1=CCCC1 + [H]", "bond_dissociation_enthalpy_kcal_per_mol": 115.1}
{"bond": "C-H", "radicals_formed": "OB(O)C1=[C]CCC1 + [H]", "bond_dissociation_enthalpy_kcal_per_mol": 111.6}
{"bond": "C-H", "radicals_formed": "OB(O)C1=C[CH]CC1 + [H]", "bond_dissociation_enthalpy_kcal_per_mol": 81.8}
{"bond": "C-H", "radicals_formed": "OB(O)C1=CC[CH]C1 + [H]", "bond_dissociation_enthalpy_kcal_per_mol": 96.6}
{"bond": "C-H", "radicals_formed": "OB(O)C1=CCC[CH]1 + [H]", "bond_dissociation_enthalpy_kcal_per_mol": 85.2}

## C=Cc1ccncc1O

{"bond": "C-C", "radicals_formed": "[CH]=C + Oc1[c]ccnc1", "bond_dissociation_enthalpy_kcal_per_mol": 116.2}
{"bond": "C-O", "radicals_formed": "C=Cc1[c]cncc1 + [OH]", "bond_dissociation_enthalpy_kcal_per_mol": 110.5}
{"bond": "C-H", "radicals_formed": "[CH]=Cc1ccncc1O + [H]", "bond_dissociation_enthalpy_kcal_per_mol": 110.9}
{"bond": "C-H", "radicals_formed": "C=[C]c1ccncc1O + [H]", "bond_dissociation_enthalpy_kcal_per_mol": 101.9}
{"bond": "C-H", "radicals_formed": "C=Cc1[c]cncc1O + [H]", "bond_dissociation_enthalpy_kcal_per_mol": 112.5}
{"bond": "C-H", "radicals_formed": "C=Cc1c[c]ncc1O + [H]", "bond_dissociation_enthalpy_kcal_per_mol": 108.6}
{"bond": "C-H", "radicals_formed": "C=Cc1ccn[c]c1O + [H]", "bond_dissociation_enthalpy_kcal_per_mol": 106.1}
{"bond": "O-H", "radicals_formed": "C=Cc1ccncc1[O] + [H]", "bond_dissociation_enthalpy_kcal_per_mol": 85.6}